**Vibrations, computed (gas phase, harmonic)**

**O=Cc1nc(Cl)cc(C(F)(F)F)n1, C6H2ClF3N2O**

Vibrational wavenumbers, cm⁻¹: 25, 72, 107, 126, 173, 176, 216, 280, 322, 333, 392, 453, 496, 522, 590, 590, 687, 707, 750, 792, 855, 909, 945, 1003, 1014, 1135, 1211, 1214, 1228, 1244, 1347, 1378, 1410, 1468, 1592, 1619, 1786, 2992, 3248
Zero-point energy: 212 kJ/mol
Entropy at 298.15 K (vibrations below 60 cm^-1 counted as 60): 442.3 J/(mol K)
Rotational constants (GHz): 0.786, 0.553, 0.344

**OCc1cc(C(F)(F)F)nc(C2CC2)n1, C9H9F3N2O**

Vibrational wavenumbers, cm⁻¹: 27, 45, 59, 104, 113, 146, 152, 196, 244, 294, 302, 348, 376, 414, 427, 477, 527, 577, 603, 612, 678, 719, 730, 796, 811, 841, 875, 883, 896, 922, 995, 1011, 1034, 1061, 1083, 1095, 1124, 1133, 1160, 1206, 1212, 1215, 1223, 1224, 1261, 1269, 1312, 1344, 1412, 1463, 1463, 1477, 1485, 1508, 1512, 1618, 1643, 3014, 3042, 3153, 3156, 3213, 3227, 3246, 3258, 3705
Zero-point energy: 465 kJ/mol
Entropy at 298.15 K (vibrations below 60 cm^-1 counted as 60): 487.2 J/(mol K)
Rotational constants (GHz): 0.665, 0.489, 0.304

**OCc1cc(S)nc(Cl)n1, C5H5ClN2OS**

Vibrational wavenumbers, cm⁻¹: 17, 135, 160, 168, 193, 204, 289, 342, 401, 430, 455, 472, 565, 622, 659, 776, 854, 860, 914, 944, 1001, 1034, 1123, 1152, 1216, 1270, 1294, 1310, 1353, 1435, 1469, 1510, 1573, 1618, 2714, 3013, 3048, 3206, 3718
Zero-point energy: 260 kJ/mol
Entropy at 298.15 K (vibrations below 60 cm^-1 counted as 60): 409.0 J/(mol K)
Rotational constants (GHz): 1.095, 0.779, 0.457

**Brc1coc(-c2ccccc2)n1, C9H6BrNO**

Vibrational wavenumbers, cm⁻¹: 42, 86, 94, 196, 232, 294, 315, 407, 420, 492, 496, 625, 631, 703, 704, 728, 752, 792, 864, 946, 947, 966, 997, 1012, 1017, 1045, 1085, 1105, 1144, 1175, 1180, 1199, 1275, 1320, 1351, 1372, 1484, 1522, 1570, 1594, 1636, 1660, 3186, 3196, 3205, 3212, 3215, 3313
Zero-point energy: 340 kJ/mol
Entropy at 298.15 K (vibrations below 60 cm^-1 counted as 60): 415.2 J/(mol K)
Rotational constants (GHz): 2.621, 0.273, 0.247

**Brc1coc(Br)n1, C3HBr2NO**

Vibrational wavenumbers, cm⁻¹: 130, 145, 282, 287, 353, 470, 625, 693, 756, 951, 960, 1118, 1150, 1204, 1297, 1529, 1577, 3316
Zero-point energy: 101 kJ/mol
Entropy at 298.15 K (vibrations below 60 cm^-1 counted as 60): 353.6 J/(mol K)
Rotational constants (GHz): 5.470, 0.392, 0.365

**Brc1coc(Cc2ccccc2)n1, C10H8BrNO**

Vibrational wavenumbers, cm⁻¹: 14, 20, 53, 158, 171, 214, 303, 319, 377, 392, 409, 481, 571, 627, 636, 699, 708, 740, 759, 804, 841, 860, 909, 936, 962, 986, 989, 1007, 1019, 1050, 1101, 1136, 1159, 1174, 1191, 1201, 1225, 1251, 1322, 1332, 1359, 1383, 1474, 1490, 1534, 1579, 1610, 1636, 1654, 3070, 3128, 3174, 3175, 3188, 3198, 3209, 3313
Zero-point energy: 414 kJ/mol
Entropy at 298.15 K (vibrations below 60 cm^-1 counted as 60): 443.3 J/(mol K)
Rotational constants (GHz): 1.666, 0.235, 0.223